Enthalpies of homolysis of NCC=CCC(N)=O, calculated (gas phase, 298.15 K, from a machine-learned potential, ±1.9 kJ/mol):

bond: radicals formed; enthalpy of homolysis (kJ/mol)
N-H: [NH]C(=O)CC=CCN + [H]; 480
C-H: NC[C]=CCC(N)=O + [H]; 455
C-H: NCC=[C]CC(N)=O + [H]; 454
N-H: [NH]CC=CCC(N)=O + [H]; 422
C-N: NCC=CC[C]=O + [NH2]; 419
C-C: [CH]=CCN + [CH2]C(N)=O; 416
C-C: [CH2]N + [CH]=CCC(N)=O; 401
C-H: NCC=C[CH]C(N)=O + [H]; 349
C-H: N[CH]C=CCC(N)=O + [H]; 337
C-C: [CH2]C=CCN + N[C]=O; 311
C-N: [NH2] + [CH2]C=CCC(N)=O; 302